# Calculated enthalpies of isomers (isolated molecules, 298.15 K)

## C10H12N2S (±0.02 eV)

isomer,relative enthalpy (eV)
CCc1cc2sncc2nc1CC,0.000
N#Cc1ccc(C[C@@H](S)CN)cc1,0.315
CN(C)c1cccc2cc(S)[nH]c12,0.429
N#C[C@@](N)(S)CCc1ccccc1,0.481
CC(C)c1cc(-c2cccs2)[nH]n1,0.547
C(=N\[C@@H]1CCSC1)/c1ccccn1,0.623
C=C[C@@H](S)N/C=C/c1ccncc1,1.511
C(#CC1CCCCC1)c1nncs1,2.284

## C10H18 (±0.009 eV)

isomer,relative enthalpy (eV)
CC(C)C/C=C/CC1CC1,0.000
CC(C)C/C=C\CC1CC1,0.046

## C12H20N5O3P (±0.04 eV)

isomer,relative enthalpy (eV)
CP(C)[C@@]1(NC(=O)Cn2ncnc2C(=O)O)CCCNC1,0.000
COc1nnn(/C(=N/[C@@H]2C[C@]2(C)/C=N/O)P(C)C)c1OC,5.669

## C3H9O6P (±0.02 eV)

isomer,relative enthalpy (eV)
O=P(O)(O)OC(CO)CO,0.000
CO[C@@H](O)COP(=O)(O)O,0.335
CO[C@@H](CO)OP(=O)(O)O,0.434